A relaxed molecule: calculated positions (Å); atoms in the order of the SMILES, hydrogens last

C#CC[C@@H](O)[C@@H](O)[Si](C)(C)C:

Positions:
C1 0.696 3.967 2.027
C2 0.318 3.030 1.369
C3 -0.128 1.837 0.653
C4 0.280 0.564 1.400
O5 -0.146 0.621 2.757
C6 -0.362 -0.688 0.827
O7 -1.785 -0.625 0.965
Si8 0.000 -1.137 -0.982
C9 -0.491 -2.924 -1.185
C10 1.830 -0.920 -1.298
C11 -1.014 -0.082 -2.142
H12 1.022 4.813 2.581
H13 0.313 1.829 -0.345
H14 -1.212 1.851 0.541
H15 1.368 0.457 1.357
H16 0.085 1.486 3.107
H17 0.023 -1.519 1.435
H18 -1.956 -0.419 1.889
H19 -0.354 -3.257 -2.214
H20 0.101 -3.574 -0.540
H21 -1.541 -3.056 -0.923
H22 2.083 -1.240 -2.310
H23 2.142 0.120 -1.195
H24 2.426 -1.518 -0.606
H25 -1.007 -0.515 -3.144
H26 -0.644 0.939 -2.223
H27 -2.048 -0.042 -1.799